**Geometry, calculated (isolated molecules, Å, at the energy minimum)**

19
C8H9NO
C 1.1084 0.1945 0.3098
N -0.8028 -0.8039 -0.8055
H -3.2167 -2.5555 -1.2261
H 0.3386 2.8036 2.4147
H -1.4494 -0.1745 -0.3674
H 4.5879 2.3215 2.5383
C -2.8047 -1.7412 -1.8201
H 2.1820 0.1627 0.4269
O -0.5920 -2.5423 -2.2485
C 0.5526 -0.7006 -0.5276
C -1.3053 -1.7504 -1.6709
C 0.9607 2.0915 1.8907
H -3.2574 -0.8063 -1.4961
H 1.1450 -1.4257 -1.0637
C 3.5463 2.2499 2.3466
H -0.6908 1.2420 0.9705
C 2.3605 2.1677 2.1283
C 0.3879 1.1927 1.0613
H -3.0507 -1.9259 -2.8613
SMILES: C#C/C=C\C=C/NC(C)=O

19
C8H9NO
H 0.2016 0.0572 1.8650
H -0.2000 -0.8386 -1.0639
H 1.2936 4.4231 0.8755
O 0.5512 2.3840 2.3258
H 0.6973 3.7324 -0.6501
C -0.2287 -2.2781 0.5587
C 0.1059 0.1212 0.7909
N 0.2303 1.4130 0.3031
H -0.4367 4.3429 0.5646
H -0.8204 -3.3957 -3.8448
H -0.5174 -4.3503 0.3250
C -0.4441 -3.3929 -0.1709
C -0.1103 -0.9505 0.0107
H 0.1548 1.5640 -0.6871
C -0.7107 -3.3882 -2.7891
C -0.5861 -3.3864 -1.5867
C 0.4451 2.4969 1.1228
H -0.1359 -2.3805 1.6329
C 0.5106 3.8265 0.4175
SMILES: C#C/C=C\C=C\NC(C)=O

30
C12H14FNO2
F 2.6579 -1.0632 -3.5389
C 1.2972 0.3037 -2.2060
H 0.8997 -2.6070 0.2609
C 0.5263 0.5001 -1.0624
H 1.0694 0.7574 2.1440
O -1.8111 -0.1751 0.8408
H 2.2697 -2.9122 -1.7621
H -1.2474 1.6811 -0.9070
H 0.0854 2.4502 -1.7558
C 1.9199 -0.9112 -2.4287
C -0.2626 -1.6038 2.0379
C 0.2031 2.5898 0.3810
H -1.4152 2.1363 1.5190
C -0.4487 -0.3992 1.1210
N -0.4073 2.1118 1.6075
H 1.4115 1.0938 -2.9348
H -0.4622 0.6184 3.0096
C -2.4047 -1.0939 -0.0651
C -0.1645 1.8285 -0.8948
H -0.0944 3.6317 0.2573
C 1.7914 -1.9672 -1.5543
H 0.7748 -1.7426 2.3983
O -1.1508 -2.3211 2.4202
H -1.9972 -0.9703 -1.0711
H -2.2663 -2.1232 0.2621
H 1.2874 2.5804 0.5157
C 0.3998 -0.5510 -0.1352
C -0.0158 0.7900 2.0277
C 1.0200 -1.7699 -0.4132
H -3.4654 -0.8623 -0.0738
SMILES: CO[C@]1(C=O)CNCCc2cc(F)ccc21

29
C8H15BrF2N2O
H 0.9743 -2.1559 -0.4334
H 1.6058 -0.0401 0.6129
C -1.5152 -0.9421 1.4030
H 2.0116 1.9764 -1.1570
H 0.0908 1.8512 0.1022
C 2.9957 1.0817 -2.8470
H 3.7762 1.8389 -2.9025
H -2.0346 2.3547 1.2285
H -0.9339 0.7589 -0.8411
C -0.2905 0.8321 0.0377
H 2.2103 1.3379 -3.5548
C -2.6684 -1.3024 0.4705
H 3.2206 0.7620 -0.7238
H 3.4191 0.1218 -3.1348
O 1.4380 0.0035 -1.4301
C -1.1491 0.5419 1.2598
N 0.2627 -1.4893 -0.1654
C -0.2956 -1.8202 1.1400
F -2.7640 -2.6531 0.3529
C 0.8397 -0.1652 -0.1695
N -2.2778 1.3757 1.2659
H 0.4180 -1.6751 1.9586
Br 0.0516 0.9549 2.8903
C 2.4369 1.0103 -1.4475
H -2.9061 1.2008 2.0364
H -1.8777 -1.1215 2.4168
H -0.5995 -2.8625 1.1351
H -2.5940 -0.8810 -0.5280
F -3.8447 -0.8942 1.0243
SMILES: CCO[C@H]1C[C@](N)(Br)[C@@H](C(F)F)CN1

31
C8H14BN3O4S
H -0.2993 -0.8787 -2.0854
C 0.3647 1.6761 -1.3111
C -0.2548 -0.7372 0.6693
H -3.1635 1.3668 -3.3155
C -1.4209 -0.8859 -0.2485
N 1.0914 -2.7316 4.4325
O 2.8954 -1.1080 3.9908
H -2.2920 -0.3689 0.1672
C -0.9875 1.1517 -1.8122
N 0.1434 -1.7586 1.5012
H -0.3963 1.9673 -5.0307
C 1.1710 -1.2777 2.1580
C 0.5383 1.7122 0.2066
H 0.5012 -3.4490 4.0336
H 0.5696 -2.0132 4.9138
B -1.2117 1.5223 -3.3338
H -0.2640 2.3143 0.6442
H -2.0285 -0.6868 -2.2749
H -1.6715 -1.9461 -0.2804
C -1.1745 -0.3748 -1.6669
H 1.4730 2.2237 0.4457
C 0.5548 0.3640 0.8411
O -2.4479 1.5547 -3.9224
H 2.2072 0.5457 2.1965
H 1.1650 1.0802 -1.7547
N 1.4597 -0.0022 1.8047
S 2.1391 -2.1310 3.3428
O -0.1370 1.7895 -4.1236
H 0.5034 2.6933 -1.6811
O 2.7560 -3.2486 2.7220
H -1.7838 1.6366 -1.2288
SMILES: NS(=O)(=O)c1nc2c([nH]1)CCC(B(O)O)CC2

24
C10H11NO2
H 0.2675 0.6953 -3.0906
C -0.3411 -2.7126 1.4404
O 0.8143 1.9564 -0.0066
C -0.7241 3.5025 1.4138
H -0.8962 3.8266 0.3912
H 1.8004 0.1255 -1.2655
C 0.0148 -0.1661 -2.4928
C 0.8815 -1.3917 -2.5787
C 0.9415 -0.5202 -1.3594
H -0.4450 -3.7646 1.6732
H -1.0003 0.1263 2.8419
H -1.0416 -0.3230 -2.3309
C -0.6484 -0.5643 2.0891
C 0.0339 1.4065 0.7309
H 0.3859 -2.3480 -2.5075
H 0.2641 3.8279 1.7287
N -0.7778 -1.8611 2.3696
C 0.3635 -0.9671 -0.0651
H -1.4871 3.8949 2.0757
C -0.0900 -0.0643 0.9116
H 0.5634 -3.0674 -0.4661
O -0.8315 2.0783 1.5091
H 1.7292 -1.3706 -3.2458
C 0.2230 -2.3191 0.2340
SMILES: COC(=O)c1cnccc1C1CC1